Enthalpies of isomers, computed (gas phase, 298.15 K, ±0.6 kcal/mol)

C5H7F2NO3S

isomer: enthalpy above the lowest of these (kcal/mol)
CS(=O)(=O)C[C@](O)(C#N)C(F)F: 0.0
CS(=O)(=O)[C@](O)(C#N)CC(F)F: 2.1

C12H14N2O

CC(C)c1ccc2c(C(N)=O)c[nH]c2c1: 0.0
NCc1nc2ccccc2cc1CCO: 22.0
CC(=O)c1cc2cccc(N(C)C)c2[nH]1: 23.4
CN(C)c1ccc2ccc(CO)cc2n1: 25.8
C#C[C@H](O)Cc1ccc2c(c1)CNCN2: 70.7
CC(C)C[C@H](N=O)c1ccc(C#N)cc1: 76.2